## Computed reaction enthalpies from bond strengths (gas phase, 298.15 K, bond dissociation enthalpies in kcal/mol, from a machine-learned potential, ±0.5 kcal/mol)

CC(CC=O)N(C)C + hydrogen chloride (Cl) → CC(CC=O)N(C)CCl + hydrogen ([H][H])
Broken: C-H in CC(CC=O)N(C)C 91.7, Cl-H in hydrogen chloride (Cl) 103.0
Formed: C-Cl in CC(CC=O)N(C)CCl 79.9, H-H in hydrogen ([H][H]) 104.1
ΔH = 194.7 - 184.0 = 10.7 kcal/mol

CC(CC=O)S(C)(=O)=O + chlorine (ClCl) → O=CCl + CC(CCl)S(C)(=O)=O
Broken: C-C in CC(CC=O)S(C)(=O)=O 83.1, Cl-Cl in chlorine (ClCl) 57.8
Formed: C-Cl in O=CCl 82.9, C-Cl in CC(CCl)S(C)(=O)=O 82.4
ΔH = 140.9 - 165.3 = -24.4 kcal/mol

CC(CC=O)[Si](C)(C)C + bromine (BrBr) → O=CBr + CC(CBr)[Si](C)(C)C
Broken: C-C in CC(CC=O)[Si](C)(C)C 81.1, Br-Br in bromine (BrBr) 46.0
Formed: C-Br in O=CBr 67.7, C-Br in CC(CBr)[Si](C)(C)C 69.7
ΔH = 127.1 - 137.4 = -10.3 kcal/mol